Relaxed molecules, calculated positions (Å). Atoms in no particular order

atom,x (Å),y (Å),z (Å)
C1,-2.432,1.525,-2.809
C2,0.575,-0.844,0.901
H3,2.243,0.603,3.899
S4,1.895,0.191,1.611
C5,-1.224,2.096,-3.192
H6,-1.097,-0.866,2.294
H7,0.684,-0.738,-0.179
H8,2.630,-1.524,-0.625
C9,-1.485,0.927,-0.658
C10,-0.793,-0.447,1.343
C11,-0.154,2.102,-2.305
C12,-1.672,0.292,0.655
C13,1.651,-2.944,0.627
H14,1.603,-3.970,0.961
H15,-3.505,0.512,-1.253
H16,0.781,2.566,-2.587
O17,0.708,-2.207,1.273
H18,3.192,-3.282,-0.713
C19,-2.563,0.954,-1.550
H20,-2.658,0.413,1.090
C21,1.420,0.156,3.349
H22,-1.121,2.545,-4.170
H23,0.515,0.730,3.525
H24,-3.273,1.527,-3.488
C25,2.529,-2.543,-0.293
C26,-0.282,1.525,-1.046
H27,0.542,1.571,-0.346
H28,1.290,-0.872,3.681

SMILES: C=CO[C@@H](/C=C\c1ccccc1)SC


atom,x (Å),y (Å),z (Å)
H1,-1.366,-1.312,-0.283
H2,3.458,-3.438,1.215
H3,-0.210,-3.215,0.763
C4,-2.439,1.730,-0.649
H5,1.902,-4.106,1.713
C6,1.761,-2.537,0.250
H7,0.705,2.210,0.495
C8,-0.288,0.804,-1.598
C9,-2.454,3.138,1.307
H10,2.399,0.324,-1.469
C11,2.464,-3.714,0.868
C12,-3.139,2.480,0.294
C13,1.821,-0.452,-0.982
C14,0.433,-0.362,-0.964
C15,-0.285,-1.372,-0.325
H16,3.557,-1.570,-0.404
C17,0.368,-2.442,0.271
H18,-0.526,3.553,2.158
C19,-1.051,1.629,-0.591
H20,-2.976,1.220,-1.438
H21,-0.982,0.439,-2.357
H22,-2.994,3.721,2.039
H23,2.578,-4.521,0.143
H24,0.442,1.433,-2.112
C25,-1.066,3.044,1.372
C26,2.476,-1.523,-0.381
H27,-4.216,2.546,0.236
C28,-0.374,2.293,0.432

SMILES: Cc1ccc(Cc2ccccc2)cc1


atom,x (Å),y (Å),z (Å)
C1,0.210,1.369,0.706
C2,0.515,-0.793,-0.648
H3,0.887,-2.206,-2.306
H4,0.694,2.338,0.729
H5,-2.275,-0.034,2.424
H6,1.125,-0.118,-3.882
C7,0.921,-0.112,-2.825
C8,0.440,0.571,-0.490
C9,0.787,-1.182,-1.985
Br10,-0.425,-1.586,2.926
H11,-0.576,1.708,2.608
C12,-1.354,-0.203,1.878
S13,0.725,1.368,-1.994
H14,0.427,-1.488,0.175
C15,-0.540,1.027,1.767
H16,-1.559,-0.659,0.916

SMILES: BrC/C=C\c1cccs1


atom,x (Å),y (Å),z (Å)
O1,-2.846,-0.003,1.760
H2,-4.242,2.351,0.191
C3,2.032,-0.383,1.006
H4,-4.935,1.285,1.362
C5,1.872,-1.382,-2.355
H6,1.895,-1.737,2.595
N7,-4.124,1.650,0.896
C8,1.740,-1.564,1.541
S9,0.734,1.400,-0.642
H10,1.342,-2.372,0.946
C11,-2.957,0.957,1.018
H12,2.417,0.427,1.611
F13,1.671,-0.356,-3.182
C14,-1.841,1.483,0.194
H15,-2.001,2.359,-0.421
F16,1.304,-2.455,-2.868
H17,2.777,0.304,-0.872
H18,-0.554,-0.023,0.861
C19,-0.662,0.855,0.235
C20,1.836,-0.033,-0.433
F21,3.194,-1.583,-2.311
O22,1.351,-1.180,-1.134

SMILES: C=C[C@@H](OC(F)(F)F)S/C=C/C(N)=O


atom,x (Å),y (Å),z (Å)
H1,-1.010,-1.434,0.301
H2,2.740,-1.866,1.849
C3,0.986,0.404,-0.074
S4,0.967,-2.810,0.623
H5,2.777,0.450,1.081
C6,-1.325,1.549,-1.075
C7,-0.755,-2.331,0.861
C8,1.829,-1.439,1.431
C9,-0.920,1.875,0.211
C10,0.241,1.296,0.701
H11,0.571,1.536,1.703
H12,-0.957,0.459,-2.874
H13,1.216,-1.098,2.266
C14,-0.607,0.678,-1.878
H15,-1.506,2.564,0.798
H16,-1.355,-3.161,0.496
H17,1.123,-0.581,-1.973
C18,2.192,-0.273,0.507
C19,0.554,0.110,-1.367
O20,-3.178,2.903,-0.868
N21,-2.557,2.147,-1.602
O22,-2.889,1.853,-2.740
H23,2.828,-0.647,-0.296
H24,-0.964,-2.186,1.918

SMILES: CSCCc1ccc([N+](=O)[O-])cc1


atom,x (Å),y (Å),z (Å)
H1,2.253,0.726,-0.242
H2,-0.842,1.988,1.352
C3,-2.203,0.576,0.468
C4,-2.280,-0.572,-0.313
C5,-0.009,-0.689,-0.531
C6,2.096,-1.954,-1.502
Cl7,2.183,0.316,2.064
N8,-1.217,-1.200,-0.810
C9,-0.951,1.098,0.746
H10,2.941,-2.471,-1.886
C11,1.543,0.997,0.532
C12,1.123,-1.388,-1.069
H13,-3.102,1.043,0.843
C14,0.180,0.466,0.242
H15,-3.240,-1.009,-0.553
H16,1.526,2.075,0.662

SMILES: C#Cc1ncccc1CCl